## Conformers (calculated, gas phase, atoms numbered as in the SMILES, hydrogens last, ±0.004 eV)

### FC(F)(F)O[SiH2]OCBr

| conformer | shape | relative energy (eV) |
| --- | --- | --- |
| 1 | F1-C2-O5-Si6 -74°; C2-O5-Si6-O7 -96°; O5-Si6-O7-C8 64°; Si6-O7-C8-Br9 67° | 0.000 |
| 2 | F1-C2-O5-Si6 49°; C2-O5-Si6-O7 145°; O5-Si6-O7-C8 -50°; Si6-O7-C8-Br9 -64° | 0.016 |
| 3 | F1-C2-O5-Si6 -75°; C2-O5-Si6-O7 -78°; O5-Si6-O7-C8 -84°; Si6-O7-C8-Br9 72° | 0.033 |
| 4 | F1-C2-O5-Si6 -46°; C2-O5-Si6-O7 -158°; O5-Si6-O7-C8 -45°; Si6-O7-C8-Br9 -62° | 0.039 |
| 5 | F1-C2-O5-Si6 171°; C2-O5-Si6-O7 137°; O5-Si6-O7-C8 143°; Si6-O7-C8-Br9 62° | 0.072 |

13
FC(F)(F)O[SiH2]OCBr conformer 1, 0.000 eV
F 0.7672 -1.5144 2.3375
C 0.2492 -1.6402 1.1163
F -0.9703 -1.0782 1.1487
F 0.0931 -2.9302 0.8688
O 1.0225 -1.0868 0.1856
Si 1.2215 0.5400 -0.1107
O 0.2247 1.0205 -1.3070
C -1.1579 1.0273 -1.3251
Br -1.9148 2.3029 -0.0479
H 2.5666 0.6721 -0.6547
H 0.9783 1.2604 1.1403
H -1.5847 0.0670 -1.0534
H -1.4954 1.3596 -2.2982

13
FC(F)(F)O[SiH2]OCBr conformer 2, 0.016 eV
F -0.2310 -1.6031 2.4462
C -0.3637 -1.7486 1.1210
F 0.8165 -2.1545 0.6517
F -1.2433 -2.7125 0.9021
O -0.7709 -0.6222 0.5390
Si -0.1399 0.9034 0.7619
O -0.2523 1.6343 -0.6905
C 0.1672 1.1054 -1.8977
Br 2.1028 0.8119 -1.9521
H 1.2329 0.7648 1.2503
H -1.0041 1.6736 1.6512
H -0.2725 0.1327 -2.0957
H -0.0418 1.8148 -2.6875

13
FC(F)(F)O[SiH2]OCBr conformer 3, 0.033 eV
F 1.9214 2.1839 1.2619
C 1.1567 1.8885 0.2073
F 0.8287 3.0222 -0.3882
F 1.9117 1.1773 -0.6361
O 0.0557 1.2293 0.5704
Si -0.0461 -0.3607 1.0222
O -0.0150 -1.3822 -0.2504
C -1.1011 -1.7475 -1.0246
Br -1.7127 -0.2982 -2.1860
H -1.3404 -0.4454 1.7026
H 1.1186 -0.7020 1.8355
H -0.8094 -2.5507 -1.6887
H -1.9681 -2.0145 -0.4256

13
FC(F)(F)O[SiH2]OCBr conformer 4, 0.039 eV
F 0.3304 2.8832 -0.0765
C 0.7989 1.8925 -0.8477
F 0.4927 2.1709 -2.1035
F 2.1289 1.9106 -0.7355
O 0.2899 0.7136 -0.5024
Si 0.1306 0.0975 1.0375
O 0.0406 -1.5154 0.8309
C -0.7269 -2.1831 -0.1047
Br -2.6456 -1.8781 0.1476
H -1.0781 0.6555 1.6416
H 1.3413 0.3552 1.8157
H -0.5188 -1.8531 -1.1178
H -0.5840 -3.2493 0.0148

### FC(F)(F)O[SiH2]OCc1ccc(Cl)cc1

| conformer | shape | relative energy (eV) |
| --- | --- | --- |
| 1 | F1-C2-O5-Si6 -131°; C2-O5-Si6-O7 69°; O5-Si6-O7-C8 64°; Si6-O7-C8-C9 -81°; O7-C8-C9-C10 -60° | 0.000 |
| 2 | F1-C2-O5-Si6 -48°; C2-O5-Si6-O7 70°; O5-Si6-O7-C8 49°; Si6-O7-C8-C9 48°; O7-C8-C9-C10 -100° | 0.003 |
| 3 | F1-C2-O5-Si6 -46°; C2-O5-Si6-O7 93°; O5-Si6-O7-C8 -74°; Si6-O7-C8-C9 -62°; O7-C8-C9-C10 113° | 0.004 |
| 4 | F1-C2-O5-Si6 38°; C2-O5-Si6-O7 -72°; O5-Si6-O7-C8 -49°; Si6-O7-C8-C9 -46°; O7-C8-C9-C10 102° | 0.006 |
| 5 | F1-C2-O5-Si6 -158°; C2-O5-Si6-O7 83°; O5-Si6-O7-C8 -92°; Si6-O7-C8-C9 -92°; O7-C8-C9-C10 113° | 0.036 |

### FC(F)(F)[SiH2]OCCCl

| conformer | shape | relative energy (eV) |
| --- | --- | --- |
| 1 | F1-C2-Si5-O6 -59°; C2-Si5-O6-C7 67°; Si5-O6-C7-C8 168°; O6-C7-C8-Cl9 179° | 0.000 |
| 2 | F1-C2-Si5-O6 -63°; C2-Si5-O6-C7 -66°; Si5-O6-C7-C8 113°; O6-C7-C8-Cl9 65° | 0.025 |
| 3 | F1-C2-Si5-O6 -58°; C2-Si5-O6-C7 70°; Si5-O6-C7-C8 -180°; O6-C7-C8-Cl9 68° | 0.030 |
| 4 | F1-C2-Si5-O6 57°; C2-Si5-O6-C7 -72°; Si5-O6-C7-C8 -95°; O6-C7-C8-Cl9 -63° | 0.049 |
| 5 | F1-C2-Si5-O6 -60°; C2-Si5-O6-C7 180°; Si5-O6-C7-C8 -104°; O6-C7-C8-Cl9 -179° | 0.075 |

15
FC(F)(F)[SiH2]OCCCl conformer 1, 0.000 eV
F -0.1105 -0.0986 2.5347
C -1.0186 -0.9439 2.0005
F -2.1929 -0.2905 1.9959
F -1.1454 -1.9709 2.8614
Si -0.4838 -1.5414 0.2539
O -0.3165 -0.2593 -0.7276
C 0.6901 0.7383 -0.5904
C 0.6754 1.5544 -1.8611
Cl 1.8990 2.8401 -1.7448
H 0.7845 -2.2588 0.4630
H -1.5536 -2.3877 -0.2774
H 1.6712 0.2797 -0.4493
H 0.4771 1.3749 0.2682
H 0.9164 0.9397 -2.7224
H -0.2924 2.0241 -2.0046

15
FC(F)(F)[SiH2]OCCCl conformer 2, 0.025 eV
F 0.7650 -2.0461 -1.3760
C -0.3943 -1.9023 -0.7122
F -1.1590 -2.9640 -1.0226
F -0.0940 -2.0130 0.6047
Si -1.2796 -0.2355 -1.0840
O -0.3430 0.9892 -0.5867
C -0.0101 1.2569 0.7674
C 1.4625 1.0401 1.0085
Cl 2.4453 2.1990 0.0824
H -1.4554 -0.1315 -2.5331
H -2.5491 -0.3173 -0.3424
H -0.2784 2.2904 0.9807
H -0.5672 0.6038 1.4463
H 1.6923 1.1888 2.0603
H 1.7648 0.0415 0.7067

15
FC(F)(F)[SiH2]OCCCl conformer 3, 0.030 eV
F -0.2780 2.4417 0.4793
C 0.8000 2.2261 -0.3073
F 0.9365 3.3201 -1.0822
F 1.8669 2.1884 0.5056
Si 0.5969 0.6405 -1.3743
O 0.3511 -0.6462 -0.4183
C -0.8236 -0.8831 0.3417
C -0.6664 -2.1711 1.1046
Cl 0.5773 -2.0288 2.3685
H -0.5554 0.9183 -2.2492
H 1.8467 0.4364 -2.1083
H -1.0051 -0.0581 1.0321
H -1.6842 -0.9788 -0.3274
H -1.6001 -2.4313 1.5955
H -0.3626 -2.9742 0.4399

15
FC(F)(F)[SiH2]OCCCl conformer 4, 0.049 eV
F 0.3964 -2.1140 -1.3944
C 1.5714 -1.6395 -0.9216
F 2.4488 -1.7001 -1.9411
F 1.9905 -2.5146 0.0063
Si 1.3901 0.1527 -0.2499
O 0.2464 0.1834 0.8979
C -1.1487 0.0633 0.6665
C -1.8061 1.4170 0.5622
Cl -1.6676 2.3294 2.0829
H 2.6684 0.5340 0.3515
H 1.0357 0.9573 -1.4326
H -1.5685 -0.4982 1.4985
H -1.3483 -0.4890 -0.2565
H -1.3435 2.0177 -0.2164
H -2.8650 1.3008 0.3469

### FC(F)(F)[SiH2]OCc1ccc(C(F)(F)F)cc1

| conformer | shape | relative energy (eV) |
| --- | --- | --- |
| 1 | F1-C2-Si5-O6 -180°; C2-Si5-O6-C7 -61°; Si5-O6-C7-C8 -56°; O6-C7-C8-C9 -65°; C10-C11-C12-F13 -32° | 0.000 |
| 2 | F1-C2-Si5-O6 -165°; C2-Si5-O6-C7 -85°; Si5-O6-C7-C8 68°; O6-C7-C8-C9 -118°; C10-C11-C12-F13 23° | 0.021 |
| 3 | F1-C2-Si5-O6 74°; C2-Si5-O6-C7 -84°; Si5-O6-C7-C8 68°; O6-C7-C8-C9 -119°; C10-C11-C12-F13 -25° | 0.023 |
| 4 | F1-C2-Si5-O6 -64°; C2-Si5-O6-C7 64°; Si5-O6-C7-C8 -102°; O6-C7-C8-C9 132°; C10-C11-C12-F13 25° | 0.028 |
| 5 | F1-C2-Si5-O6 178°; C2-Si5-O6-C7 64°; Si5-O6-C7-C8 168°; O6-C7-C8-C9 -46°; C10-C11-C12-F13 29° | 0.042 |